Effects of one substituent (computed, gas phase, 298.15 K, ±0.5 kcal/mol)

Bond dissociation enthalpy:

| substituent | molecule | product | bond dissociation enthalpy (kcal/mol) |
| --- | --- | --- | --- |
| H | CSSCP(C)C | C[S] + CP(C)C[S] | 63.8 |
| cyano | CP(C)CSSCC#N | CP(C)C[S] + N#CC[S] | 67.2 |
| cyclopropyl | CP(C)CSSCC1CC1 | CP(C)C[S] + [S]CC1CC1 | 65.0 |
| methylsulfonyl | CP(C)CSSCS(C)(=O)=O | CP(C)C[S] + CS(=O)(=O)C[S] | 67.3 |
| tert-butyl | CP(C)CSSCC(C)(C)C | CP(C)C[S] + CC(C)(C)C[S] | 63.5 |

Proton affinity:

| substituent | molecule | product | proton affinity (kcal/mol) |
| --- | --- | --- | --- |
| methoxymethyl | COCC(=N)COC(F)(F)F | COCC(=[NH2+])COC(F)(F)F | 221.7 |
| 2-furyl | N=C(COC(F)(F)F)c1ccco1 | [NH2+]=C(COC(F)(F)F)c1ccco1 | 224.9 |
| methyl | CC(=N)COC(F)(F)F | CC(=[NH2+])COC(F)(F)F | 217.9 |
| carboxymethyl | N=C(COC(F)(F)F)CC(=O)O | [NH2+]=C(COC(F)(F)F)CC(=O)O | 220.1 |
| propynyl | CC#CC(=N)COC(F)(F)F | CC#CC(=[NH2+])COC(F)(F)F | 221.1 |

| substituent | molecule | product | proton affinity (kcal/mol) |
| --- | --- | --- | --- |
| 2-furyl | OCCNC(=S)Nc1ccco1 | OCCNC(=[SH+])Nc1ccco1 | 225.8 |
| 4-aminophenyl | Nc1ccc(NC(=S)NCCO)cc1 | Nc1ccc(NC(=[SH+])NCCO)cc1 | 231.9 |
| H | NC(=S)NCCO | NC(=[SH+])NCCO | 225.0 |
| formyl | O=CNC(=S)NCCO | O=CNC(=[SH+])NCCO | 213.1 |
| benzyl | OCCNC(=S)NCc1ccccc1 | OCCNC(=[SH+])NCc1ccccc1 | 229.6 |